Proton affinities of COC(=O)c1cccc2cc(F)[nH]c12, calculated (isolated molecules, 298.15 K, from a machine-learned potential, ±2 kJ/mol):

| ion formed | atom | proton affinity (kJ/mol) |
| --- | --- | --- |
| COC(=[OH+])c1cccc2cc(F)[nH]c12 | O | 844.5 |
| C[OH+]C(=O)c1cccc2cc(F)[nH]c12 | O | 757.9 |